**Calculated enthalpies of homolysis (gas phase, 298.15 K, some bonds left out, ±2 kJ/mol)**

C=C(C)CC(=O)Br:

| bond | radicals formed | enthalpy of homolysis (kJ/mol) |
| --- | --- | --- |
| C-H | [CH]=C(C)CC(=O)Br + [H] (hydrogen atom) | 470 |
| C-C | C=[C]CC(=O)Br + [CH3] (methyl radical) | 425 |
| C-C | C=[C]C + [CH2]C(=O)Br | 394 |
| C-H | [CH2]C(=C)CC(=O)Br + [H] (hydrogen atom) | 374 |
| C-H | C=C(C)[CH]C(=O)Br + [H] (hydrogen atom) | 346 |
| C-Br | C=C(C)C[C]=O + [Br] (bromine atom) | 290 |

N#CC(O)CO:

| bond | radicals formed | enthalpy of homolysis (kJ/mol) |
| --- | --- | --- |
| C-C | [C]#N + O[CH]CO | 472 |
| O-H | N#CC([O])CO + [H] (hydrogen atom) | 455 |
| O-H | N#CC(O)C[O] + [H] (hydrogen atom) | 451 |
| C-O | [CH2]C(O)C#N + [OH] (hydroxyl radical) | 407 |
| C-H | N#CC(O)[CH]O + [H] (hydrogen atom) | 404 |
| C-H | N#C[C](O)CO + [H] (hydrogen atom) | 368 |
| C-O | N#C[CH]CO + [OH] (hydroxyl radical) | 366 |
| C-C | N#C[CH]O + [CH2]O | 321 |

N#Cc1nnc(Cl)c(CSC2CSCC3CCC32)n1:

| bond | radicals formed | enthalpy of homolysis (kJ/mol) |
| --- | --- | --- |
| C-C | [C]#N + Clc1nn[c]nc1CSC1CSCC2CCC21 | 524 |
| C-H | N#Cc1nnc(Cl)c(CSC2CSCC3[CH]CC32)n1 + [H] (hydrogen atom) | 424 |
| C-H | N#Cc1nnc(Cl)c(CSC2CSCC3C[CH]C32)n1 + [H] (hydrogen atom) | 422 |
| C-H | N#Cc1nnc(Cl)c(CSC2CSC[C]3CCC32)n1 + [H] (hydrogen atom) | 406 |
| C-H | N#Cc1nnc(Cl)c(CSC2CSCC3CC[C]32)n1 + [H] (hydrogen atom) | 405 |
| C-C | N#Cc1n[c]c(Cl)nn1 + [CH2]SC1CSCC2CCC21 | 398 |
| C-H | N#Cc1nnc(Cl)c(CSC2[CH]SCC3CCC32)n1 + [H] (hydrogen atom) | 392 |
| C-Cl | N#Cc1nn[c]c(CSC2CSCC3CCC32)n1 + [Cl] (chlorine atom) | 389 |
| C-H | N#Cc1nnc(Cl)c(CSC2CS[CH]C3CCC32)n1 + [H] (hydrogen atom) | 381 |
| C-H | N#Cc1nnc(Cl)c(CS[C]2CSCC3CCC23)n1 + [H] (hydrogen atom) | 377 |
| C-H | N#Cc1nnc(Cl)c([CH]SC2CSCC3CCC32)n1 + [H] (hydrogen atom) | 336 |
| C-S | N#Cc1nnc(Cl)c(C[S])n1 + [CH]1CSCC2CCC12 | 312 |
| C-S | [CH2]c1nc(C#N)nnc1Cl + [S]C1CSCC2CCC12 | 268 |

N#Cc1ccc(C(F)Cl)cc1:

| bond | radicals formed | enthalpy of homolysis (kJ/mol) |
| --- | --- | --- |
| C-C | [C]#N + FC(Cl)c1cc[c]cc1 | 556 |
| C-H | N#Cc1[c]cc(C(F)Cl)cc1 + [H] (hydrogen atom) | 481 |
| C-H | N#Cc1c[c]c(C(F)Cl)cc1 + [H] (hydrogen atom) | 477 |
| C-C | N#Cc1cc[c]cc1 + F[CH]Cl | 427 |
| C-F | N#Cc1ccc([CH]Cl)cc1 + [F] (fluorine atom) | 409 |
| C-H | N#Cc1ccc([C](F)Cl)cc1 + [H] (hydrogen atom) | 365 |
| C-Cl | N#Cc1ccc([CH]F)cc1 + [Cl] (chlorine atom) | 296 |

COS(C)(=O)=O (methyl methanesulfonate):

| bond | radicals formed | enthalpy of homolysis (kJ/mol) |
| --- | --- | --- |
| C-H | [CH2]S(=O)(=O)OC + [H] (hydrogen atom) | 440 |
| C-H | [CH2]OS(C)(=O)=O + [H] (hydrogen atom) | 419 |
| C-O | [CH3] (methyl radical) + CS([O])(=O)=O | 360 |
| O-S | C[O] (methoxy radical) + C[S](=O)=O | 340 |
| C-S | CO[S](=O)=O + [CH3] (methyl radical) | 328 |

NNc1cccc(Br)c1:

| bond | radicals formed | enthalpy of homolysis (kJ/mol) |
| --- | --- | --- |
| C-H | NNc1cc[c]c(Br)c1 + [H] (hydrogen atom) | 482 |
| C-H | NNc1[c]c(Br)ccc1 + [H] (hydrogen atom) | 477 |
| C-H | NNc1[c]ccc(Br)c1 + [H] (hydrogen atom) | 475 |
| C-H | NNc1c[c]cc(Br)c1 + [H] (hydrogen atom) | 471 |
| C-N | [NH]N + Brc1c[c]ccc1 | 353 |
| C-Br | NNc1c[c]ccc1 + [Br] (bromine atom) | 344 |
| N-H | [NH]Nc1cccc(Br)c1 + [H] (hydrogen atom) | 337 |
| N-H | N[N]c1cccc(Br)c1 + [H] (hydrogen atom) | 318 |
| N-N | [NH2] (amino radical) + [NH]c1cccc(Br)c1 | 230 |

Cc1ccc(-c2cccc(S)c2)cc1:

| bond | radicals formed | enthalpy of homolysis (kJ/mol) |
| --- | --- | --- |
| C-C | Cc1cc[c]cc1 + Sc1c[c]ccc1 | 495 |
| C-H | Cc1ccc(-c2[c]ccc(S)c2)cc1 + [H] (hydrogen atom) | 474 |
| C-H | Cc1ccc(-c2cc[c]c(S)c2)cc1 + [H] (hydrogen atom) | 473 |
| C-H | Cc1ccc(-c2[c]c(S)ccc2)cc1 + [H] (hydrogen atom) | 471 |
| C-H | Cc1ccc(-c2c[c]cc(S)c2)cc1 + [H] (hydrogen atom) | 471 |
| C-H | Cc1[c]cc(-c2cccc(S)c2)cc1 + [H] (hydrogen atom) | 471 |
| C-H | Cc1c[c]c(-c2cccc(S)c2)cc1 + [H] (hydrogen atom) | 470 |
| C-C | [CH3] (methyl radical) + Sc1cccc(-c2cc[c]cc2)c1 | 433 |
| C-H | [CH2]c1ccc(-c2cccc(S)c2)cc1 + [H] (hydrogen atom) | 372 |
| C-S | Cc1ccc(-c2c[c]ccc2)cc1 + [SH] (sulfanyl radical) | 367 |
| S-H | Cc1ccc(-c2cccc([S])c2)cc1 + [H] (hydrogen atom) | 336 |